# Calculated geometry and vibrations (gas phase, Å, at the energy minimum)

## NC(=O)[C@H]1CCCc2[nH]ncc2C1, C9H13N3O

Harmonic vibrations (cm^-1): 21, 73, 85, 147, 187, 196, 230, 258, 296, 338, 374, 377, 460, 501, 522, 583, 616, 639, 690, 708, 729, 789, 838, 844, 875, 892, 918, 958, 966, 1000, 1064, 1089, 1100, 1118, 1134, 1145, 1208, 1220, 1231, 1244, 1270, 1303, 1318, 1330, 1357, 1384, 1386, 1392, 1407, 1434, 1454, 1484, 1487, 1490, 1499, 1549, 1626, 1638, 1762, 3023, 3024, 3027, 3032, 3035, 3072, 3073, 3077, 3083, 3240, 3607, 3676, 3751
Zero-point energy: 580 kJ/mol
Entropy at 298.15 K (vibrations below 60 cm^-1 counted as 60): 447.0 J/(mol K)
Rotational constants (GHz): 1.543, 0.517, 0.427

26
C9H13N3O
C -0.55 -1.85 -0.23
N -0.97 -3.02 0.30
N -0.34 -3.35 1.44
H -0.74 2.19 -1.25
H 1.82 0.02 1.37
H 0.40 1.03 -1.89
H -0.40 1.18 1.04
C 0.44 -1.38 0.61
H -0.38 -1.34 -2.29
H -1.98 -1.85 -1.79
H 1.66 3.95 1.52
H 1.17 -2.37 2.48
O 2.14 2.55 -0.47
C 1.26 2.34 0.34
C 0.52 -2.35 1.63
C 1.22 -0.12 0.47
N 1.03 3.18 1.39
C -1.52 0.20 -1.31
H -2.22 0.29 -0.48
C -1.12 -1.26 -1.48
H -2.05 0.51 -2.21
H 0.36 2.96 2.09
C 0.35 1.13 0.25
H 1.93 -0.18 -0.36
C -0.36 1.17 -1.11
H -1.69 -3.63 -0.05

## NC(=O)[C@H]1CCCc2cccnc2OC1, C11H14N2O2

Harmonic vibrations (cm^-1): 27, 48, 99, 105, 142, 156, 181, 237, 252, 299, 337, 354, 401, 441, 479, 485, 517, 555, 575, 606, 611, 636, 739, 745, 770, 813, 817, 858, 865, 902, 938, 959, 976, 994, 1014, 1062, 1070, 1086, 1091, 1117, 1129, 1131, 1182, 1215, 1223, 1246, 1274, 1288, 1296, 1303, 1321, 1344, 1365, 1381, 1392, 1401, 1428, 1471, 1488, 1489, 1499, 1503, 1517, 1625, 1627, 1638, 1765, 3024, 3026, 3049, 3051, 3056, 3070, 3098, 3109, 3114, 3175, 3181, 3212, 3607, 3750
Zero-point energy: 637 kJ/mol
Entropy at 298.15 K (vibrations below 60 cm^-1 counted as 60): 476.0 J/(mol K)
Rotational constants (GHz): 1.234, 0.392, 0.352

29
C11H14N2O2
H 4.50 0.57 0.15
H -0.00 -2.76 -0.53
H -2.45 1.34 -0.30
C 1.47 0.06 -0.85
C -1.40 1.39 0.01
C -1.77 -2.17 1.33
C -1.21 -1.17 0.32
O -1.54 -2.10 2.52
H -0.83 0.75 -1.98
C 1.77 2.40 -0.65
C 3.08 2.14 -0.25
N 2.70 -0.22 -0.47
H -0.09 0.34 1.37
H -1.78 0.28 1.79
H -2.89 -3.87 1.41
O 0.68 -1.00 -1.22
H 0.83 -1.78 0.69
C 0.13 -1.75 -0.15
H -1.29 2.31 0.59
H -2.77 -3.19 -0.17
C 0.92 1.34 -0.95
N -2.51 -3.18 0.79
C 3.49 0.82 -0.17
H -1.88 -1.14 -0.55
H 1.41 3.42 -0.71
H 3.77 2.94 -0.01
C -0.53 1.51 -1.25
H -0.71 2.49 -1.71
C -1.09 0.22 0.94